Isomers (computed, gas phase, 298.15 K):

**C13H24O (±1 kJ/mol)**

| isomer | relative enthalpy (kJ/mol) |
| --- | --- |
| CO[C@H]1C[C@H](C)[C@@H]2C[C@H](C(C)C)C[C@@H]21 | 0 |
| CO[C@H]1C[C@H](C)[C@H]2C[C@@H](C(C)C)C[C@@H]21 | 33 |
| CO[C@H]1C[C@H](C)[C@H]2C[C@H](C(C)C)C[C@@H]21 | 34 |
| CO[C@H]1C[C@H](C)[C@@H]2C[C@@H](C(C)C)C[C@H]21 | 41 |

**C8H7F3O (±2 kJ/mol)**

| isomer | relative enthalpy (kJ/mol) |
| --- | --- |
| FC(F)(F)/C=C/Cc1ccco1 | 0 |
| O=C/C=C/C=C/C=C/C(F)(F)F | 37 |
| CC#C/C=C\[C@H](C=O)C(F)(F)F | 117 |
| CC#C/C=C\C=C/OC(F)(F)F | 133 |

**C10H16O2 (±0.9 kJ/mol)**

| isomer | relative enthalpy (kJ/mol) |
| --- | --- |
| C=CC(C=C)OC/C=C/CCO | 0 |
| C=CC(C=C)OC/C=C\CCO | 2 |